A relaxed molecule: calculated positions (Å); atoms in no particular order

Positions:
H1 -2.706 -1.791 -2.494
H2 -2.598 0.856 0.787
C3 -2.446 -0.647 -0.707
C4 3.455 -0.657 1.699
C5 -0.571 0.692 0.106
H6 3.650 0.334 2.110
O7 -2.609 -1.594 0.033
H8 3.850 -0.711 0.683
C9 1.670 1.022 0.209
H10 3.923 -1.413 2.319
H11 0.312 2.357 -0.982
H12 -1.658 -0.354 -2.663
H13 2.651 1.435 0.063
C14 -2.044 0.703 -0.140
H15 -2.276 1.509 -0.834
C16 0.437 1.501 -0.342
C17 1.343 -0.074 0.968
H18 -0.490 -1.056 1.311
H19 -3.398 -0.151 -2.544
C20 -2.559 -0.757 -2.201
N21 -0.004 -0.270 0.916
O22 2.066 -0.935 1.707

Bonds of each atom but hydrogen, with their lengths:
C3: O7 1.213, C14 1.518, C20 1.502
C4: H6 1.090, H8 1.091, H10 1.084, O22 1.417
C5: C14 1.493, C16 1.368, N21 1.380
O7: C3 1.213
C9: H13 1.074, C16 1.433, C17 1.373
C14: H2 1.091, C3 1.518, C5 1.493, H15 1.089
C16: C5 1.368, C9 1.433, H11 1.076
C17: C9 1.373, N21 1.362, O22 1.345
C20: H1 1.085, C3 1.502, H12 1.090, H19 1.090
N21: C5 1.380, C17 1.362, H18 1.005
O22: C4 1.417, C17 1.345

Double bond: C3=O7
Aromatic bonds: C5:C16, C5:N21, C9:C16, C9:C17, C17:N21

SMILES: COc1ccc(CC(C)=O)[nH]1

Atoms in the order of the SMILES: C4, O22, C17, C9, C16, C5, C14, C3, C20, O7, N21